## Computed geometry and vibrations of C[C@@H]1CC[C@](F)(CN)C[C@@]1(C)S(C)(=O)=O, C10H20FNO2S (isolated molecules, Å, at the energy minimum)

35
C10H20FNO2S
C 0.162 -2.690 -0.436
C -0.651 -1.522 0.129
C -1.403 -0.820 -1.011
C -0.478 -0.019 -1.917
C 0.262 1.050 -1.139
F -0.707 1.970 -0.674
C 1.194 1.853 -2.042
N 1.880 2.975 -1.431
C 0.983 0.475 0.064
C 0.233 -0.544 0.940
C 1.292 -1.281 1.779
S -0.731 0.272 2.276
C -2.272 0.904 1.682
O 0.048 1.394 2.726
O -1.079 -0.768 3.207
H -0.477 -3.299 -1.076
H 0.550 -3.330 0.351
H 1.006 -2.351 -1.038
H -1.383 -1.948 0.821
H -1.928 -1.578 -1.595
H -2.165 -0.148 -0.622
H 0.260 -0.670 -2.391
H -1.045 0.460 -2.716
H 0.591 2.229 -2.871
H 1.935 1.174 -2.466
H 2.537 2.666 -0.729
H 1.214 3.580 -0.970
H 1.863 -0.043 -0.328
H 1.344 1.282 0.701
H 1.806 -0.579 2.435
H 2.027 -1.725 1.112
H 0.843 -2.058 2.392
H -2.690 1.381 2.567
H -2.908 0.080 1.375
H -2.112 1.628 0.893

Harmonic vibrations (cm^-1): 52, 76, 102, 120, 144, 182, 215, 236, 253, 257, 263, 272, 281, 305, 320, 350, 352, 356, 370, 377, 410, 445, 477, 496, 517, 534, 571, 602, 688, 748, 778, 783, 842, 856, 873, 908, 939, 952, 973, 981, 984, 1006, 1031, 1053, 1063, 1081, 1121, 1129, 1136, 1165, 1185, 1206, 1210, 1224, 1281, 1287, 1322, 1348, 1349, 1353, 1377, 1378, 1388, 1397, 1405, 1413, 1415, 1425, 1464, 1467, 1473, 1477, 1488, 1498, 1504, 1508, 1517, 1526, 1669, 3029, 3035, 3040, 3043, 3048, 3054, 3061, 3070, 3088, 3096, 3103, 3110, 3124, 3130, 3138, 3156, 3166, 3218, 3515, 3601
Zero-point energy: 190.7 kcal/mol
Entropy at 298.15 K (vibrations below 60 cm^-1 counted as 60): 516.1 J/(mol K)
Rotational constants (GHz): 0.744, 0.474, 0.398